# Calculated acidities of O=CC1C=CC=CC1=O (isolated molecules, 298.15 K, from a machine-learned potential, ±0.02 eV)

ion formed: atom | deprotonation enthalpy (eV)
- O=C[c-]1ccccc1=O: C | 13.558